# Bonds broken and formed (computed, isolated molecules, 298.15 K, bond dissociation enthalpies in kJ/mol, from a machine-learned potential, ±2 kJ/mol)

O=C(N[SiH3])NC1CC1 + O (water) -> OC1CC1 (hydroxycyclopropane) + NC(=O)N[SiH3]
Broken: C-N in O=C(N[SiH3])NC1CC1 428.0, O-H in O (water) 496.4
Formed: C-O in OC1CC1 (hydroxycyclopropane) 429.6, N-H in NC(=O)N[SiH3] 456.3
ΔH = 924.4 - 885.9 = 38.5 kJ/mol

O=C(Nc1ccco1)Nc1cccs1 + Br (hydrogen bromide) -> Brc1cccs1 (2-bromothiophene) + NC(=O)Nc1ccco1
Broken: C-N in O=C(Nc1ccco1)Nc1cccs1 440.6, Br-H in Br (hydrogen bromide) 364.7
Formed: C-Br in Brc1cccs1 (2-bromothiophene) 350.0, N-H in NC(=O)Nc1ccco1 444.1
ΔH = 805.3 - 794.1 = 11.2 kJ/mol